Geometry (computed, isolated molecules, Å, at the energy minimum):

29
C13H15N
H -1.7832 3.0273 1.7082
H -3.9137 -1.7738 2.7794
C -2.6421 1.2122 2.4331
C -1.4767 0.0120 0.2260
C -1.8976 1.9644 1.5381
H 1.1002 -0.0153 -0.1976
H 4.3517 -0.6739 -1.6024
C -1.2794 1.3821 0.4266
H -3.0969 1.6881 3.2924
N -3.5133 -0.9334 3.1617
C 3.2843 -0.8491 -1.6443
C 0.6313 1.8906 -1.1429
C 2.4623 0.3751 -1.7447
C 2.7962 -2.0712 -0.9262
C -2.8129 -0.1592 2.2339
H -0.8923 3.2205 -0.6535
H -4.1906 -0.4196 3.7001
H 1.0526 2.6242 -1.8212
C -0.5039 2.2204 -0.4961
H -1.0638 -0.4614 -0.6541
C 2.8822 -2.0794 -2.4267
H -2.3656 -1.8059 0.9305
H 3.6610 -2.6621 -2.8944
H 1.8121 -2.0418 -0.4844
H 2.7544 1.0805 -2.5178
C -2.2259 -0.7477 1.1125
H 3.5215 -2.6490 -0.3747
C 1.3938 0.6654 -0.9864
H 1.9540 -2.0200 -2.9750
SMILES: Nc1ccc(/C=C\C=C\C2CC2)cc1

41
C14H22F3NO
C 1.5420 0.2724 -0.9409
C 0.4204 2.6567 2.3724
H -1.0914 1.2580 1.0949
H 0.3113 3.0781 -0.8425
H 1.1048 -2.1498 2.1446
C 0.1476 -1.1840 0.4749
H -1.0890 -3.3458 -0.5368
H 2.7330 -2.0318 0.3663
H -2.7264 -3.0736 0.0314
C 2.7135 0.0957 0.0358
C -2.1813 -1.8523 -1.6173
H -2.3875 -2.6075 -2.3761
O 0.8287 1.9591 1.3143
H 3.6370 0.0129 -0.5408
H -1.1598 -2.3609 1.7062
H -1.3814 3.0978 -0.3833
H 2.8058 0.9899 0.6476
H -1.9364 -0.9165 1.1151
C 2.5746 -1.1203 0.9509
H 3.3546 -1.0950 1.7135
H 1.0317 -0.4016 2.3031
H -1.9157 0.2498 -0.6560
H 1.5783 -0.5016 -1.7130
N -1.1245 -0.9704 -2.1215
H -1.8341 1.8860 -2.3793
C -1.8219 -2.5667 -0.3134
H -0.1140 1.6148 -2.6540
C -1.0070 0.2003 -1.2753
F -0.3727 3.6886 2.0475
C 0.1624 0.1569 -0.2710
H -1.3447 -0.6940 -3.0686
C -0.9031 1.5812 -1.9035
C 1.1896 -1.2128 1.5897
H 0.5235 -1.8882 -0.2775
C -0.5585 2.4473 -0.6698
H -3.1111 -1.2846 -1.4592
C -0.2215 1.4471 0.4640
C -1.2457 -1.7152 0.8297
F -0.2740 1.9144 3.2481
F 1.4841 3.1340 2.9970
H 1.6587 1.2318 -1.4474
SMILES: FC(F)(F)O[C@H]1CC[C@H]2NCCC[C@@H]3CCCC[C@]321

41
C14H22F3NO
H -2.3613 -0.8263 2.0325
C 1.0212 0.2514 -2.0469
C 2.1177 -0.9274 -0.1021
H 2.8403 -1.0618 -0.9110
C 0.7799 -0.4971 -0.7290
C 0.5490 1.7463 0.3967
C -2.8791 -0.6779 -1.8088
H 2.5307 -0.1420 0.5367
H 1.6086 -3.0048 0.0484
H 1.7276 -1.4523 2.6621
H 1.8562 2.1007 -2.7873
N -0.1465 -1.7002 1.7033
H 0.0727 0.4059 -2.5657
F -3.9505 0.0972 -1.5741
C -2.3297 0.9895 0.8884
H -0.0755 2.3681 1.0409
H -0.0728 2.7470 -1.4211
H 2.6847 1.4521 -1.3845
C -1.5235 0.5615 -0.3261
H 1.3694 3.4098 -0.6892
C -0.0936 0.3554 0.2109
C 1.2219 -2.1323 1.9578
H -3.3979 0.8695 0.7286
H 1.1805 -3.1147 2.4294
H -0.7462 -2.0581 2.4323
F -2.3238 -0.2019 -2.9356
C 2.0415 -2.2299 0.6849
H -1.8544 0.5646 2.9857
H 3.0519 -2.5521 0.9494
F -3.3080 -1.9044 -2.0557
H 0.3711 0.2386 2.3220
H -1.5722 1.2650 -1.1540
C -1.7837 0.0983 2.0049
H 0.2243 -1.4076 -0.9532
H 1.4846 1.6062 0.9432
H -2.1432 2.0441 1.0869
C -0.3275 -0.2554 1.6296
H 1.6303 -0.3774 -2.6995
C 1.6975 1.6006 -1.8310
C 0.8541 2.4736 -0.9099
O -2.0263 -0.7218 -0.7901
SMILES: FC(F)(F)O[C@H]1CC[C@H]2NCCC[C@@H]3CCCC[C@@]321

21
C7H10N2O2
H 0.2522 -2.3720 -0.7648
H -1.4146 -0.1847 2.1751
H -2.6590 -0.1845 -0.5852
N 2.4498 0.8315 -0.9134
N 2.0478 3.1236 -0.0032
H 0.7317 0.6016 1.0580
C 0.4241 -0.0030 0.1998
H -2.3131 -1.4871 1.3896
H -0.5440 1.8200 -0.5313
H 0.3140 -1.7565 1.5054
H -2.5430 1.1494 0.5514
C -0.2704 -1.2638 0.7238
C 2.2437 2.0643 -0.4317
C -1.5846 -0.6963 1.2268
H 3.2505 0.6628 -1.5023
O -0.5777 -2.1661 -0.3205
O 1.9555 -1.3462 -1.1014
C -2.0050 0.3011 0.1342
C -0.6963 0.7437 -0.5639
H -0.6995 0.4358 -1.6081
C 1.6378 -0.2735 -0.6384
SMILES: N#CNC(=O)[C@H]1CCC[C@H]1O

21
C7H10N2O2
H 0.4890 -1.4367 -0.0592
C 0.8930 -1.0912 -2.5429
O 2.4370 1.0504 -0.2810
H -0.9569 0.8993 2.8923
N 0.0810 -1.8049 -2.9649
H 2.5111 0.1373 -2.5474
H 0.9768 -0.8463 2.1884
H -1.4712 -0.6060 2.1266
H 1.1900 0.8452 1.7518
C 0.4996 -0.3591 0.1100
C -0.8759 0.1908 -0.4099
N 1.7809 -0.2660 -1.9823
C -0.8897 0.3045 1.9837
C 1.6528 0.2220 -0.6631
C 0.5546 -0.0284 1.6086
H -0.7594 0.7731 -1.3285
H -1.5340 -1.3520 -1.3944
O -1.8013 -0.8574 -0.6128
C -1.3867 1.0408 0.7445
H -0.9244 2.0288 0.6937
H -2.4664 1.1559 0.6867
SMILES: N#CNC(=O)[C@H]1CCC[C@@H]1O

16
C5H5NO3S2
N -0.6274 -0.6245 -0.3876
C -2.9669 -1.2213 -0.7915
H 1.4915 0.5632 -1.9038
H -2.6649 -1.5592 -1.7929
S 1.8921 0.0898 0.3558
O 2.4459 -1.1900 0.0465
C 0.1527 -0.0927 0.5942
O -4.1058 -1.2730 -0.3930
C -0.4796 0.2472 1.7582
H -0.0352 0.6835 2.6365
C -1.8625 -0.6959 0.0338
O 2.3669 0.8397 1.4801
H 1.5080 2.0490 -0.8902
H 3.0406 1.2195 -1.2954
C 1.9800 1.0916 -1.0901
S -2.1354 -0.1269 1.6393
SMILES: CS(=O)(=O)c1csc(C=O)n1